**Computed reaction energies (gas phase, 298.15 K, machine-learned potential, ±3 kJ/mol)**

reaction: type, reaction enthalpy (kJ/mol)
C(=CCC1CC1)Cc1ccccc1 + ClCl (chlorine) -> Clc1ccc(CC=CCC2CC2)cc1 + Cl (hydrogen chloride): chlorination of the aromatic ring, -124
C(=CCC1CC1)Cc1ccccc1 + [H][H] (hydrogen) -> CCCCC=CCc1ccccc1: opening of the three-membered ring with hydrogen, -152
O=CC1CC(CO)OC1=O -> O=CC1CC(C=O)C(=O)O1 + [H][H] (hydrogen): loss of hydrogen from the alcohol, 94
O=CC1CC(CO)OC1=O + ClCl (chlorine) -> O=CC1CC(C(O)Cl)OC1=O + Cl (hydrogen chloride): chlorination of a saturated carbon, -137
FC(F)C=CCl + Br (hydrogen bromide) -> FC(F)CC(Cl)Br: addition of hydrogen bromide to the C=C bond, -68
FC(F)C=CCl + ClCl (chlorine) -> FC(F)(Cl)C=CCl + Cl (hydrogen chloride): chlorination of a saturated carbon, -121